Acidities, calculated (isolated molecules, 298.15 K, ±0.5 kcal/mol)

O=S(=O)(Nc1cnc[nH]1)C12CCCC1CC(CCO)C2:

ion formed: atom, deprotonation enthalpy (kcal/mol)
O=S(=O)([N-]c1cnc[nH]1)C12CCCC1CC(CCO)C2: N, 326.7
O=S(=O)(Nc1cnc[n-]1)C12CCCC1CC(CCO)C2: N, 338.2
O=S(=O)(Nc1cnc[nH]1)C12CCCC1CC(CC[O-])C2: O, 366.4

C=C(C)C=CC(C=O)S(C)=O:

C=C(C)C=C[C-](C=O)S(C)=O: C, 331.6

CC(Cl)C(N)=O:

CC(Cl)C([NH-])=O: N, 354.5
C[C-](Cl)C(N)=O: C, 367.2

CC(C)CC(=O)CC(C)C:

CC(C)[CH-]C(=O)CC(C)C: C, 363.5

C#Cc1cc(C(C)(C)C)cc(C(=O)OC)n1:

[C-]#Cc1cc(C(C)(C)C)cc(C(=O)OC)n1: C, 366.0